**Calculated bonds broken and formed (isolated molecules, 298.15 K, bond dissociation enthalpies in kcal/mol, from a machine-learned potential, ±0.6 kcal/mol)**

CC(=C=O)S(C)(=O)=O + chloromethane (CCl) → methane (C) + CS(=O)(=O)C(=C=O)CCl; broken H-C in CC(=C=O)S(C)(=O)=O 93.0, C-Cl in chloromethane (CCl) 83.6; formed H-C in methane (C) 104.7, C-Cl in CS(=O)(=O)C(=C=O)CCl 75.2; ΔH 176.6 - 179.9 = -3.3 kcal/mol

O=CC=CC(O)Oc1ccccc1 + chloromethane (CCl) → methane (C) + O=CC=CC(O)Oc1cccc(Cl)c1; broken H-C in O=CC=CC(O)Oc1ccccc1 112.6, C-Cl in chloromethane (CCl) 83.6; formed H-C in methane (C) 104.7, C-Cl in O=CC=CC(O)Oc1cccc(Cl)c1 96.6; ΔH 196.2 - 201.3 = -5.1 kcal/mol